Isomers (calculated, gas phase, 298.15 K)

C4H6F2N2O (±0.8 kJ/mol):

isomer                      enthalpy above the lowest of these (kJ/mol)
NC(=O)[C@@H]1N[C@@H]1C(F)F  8
NC(=O)[C@@H]1N[C@H]1C(F)F   0

C11H9F3N2O (±3 kJ/mol):

isomer                             enthalpy above the lowest of these (kJ/mol)
OCc1cc(-c2ccc(C(F)(F)F)cc2)n[nH]1  126
Nc1ccc(-c2ccc(OC(F)(F)F)[nH]2)cc1  95
CC(=O)Nc1cc2cccc(C(F)(F)F)c2[nH]1  0